Computed reaction enthalpies from bond strengths (isolated molecules, 298.15 K, bond dissociation enthalpies in kJ/mol, machine-learned potential, ±3 kJ/mol)

CNc1cccnc1C(C)c1cnc([Si](C)(C)C)cn1 + CCl -> C + CC(c1cnc([Si](C)(C)C)cn1)c1ncccc1NCCl; broken H-C in CNc1cccnc1C(C)c1cnc([Si](C)(C)C)cn1 378.7, C-Cl in CCl 349.7; formed H-C in C 438.0, C-Cl in CC(c1cnc([Si](C)(C)C)cn1)c1ncccc1NCCl 325.7; ΔH 728.4 - 763.7 = -35.3 kJ/mol